**Enthalpies of homolysis (computed, isolated molecules, 298.15 K, some bonds left out, machine-learned potential, ±0.5 kcal/mol)**

C=NOC(=O)CC=O:

bond	radicals formed	enthalpy of homolysis (kcal/mol)
C-H	[CH]=NOC(=O)CC=O + [H]	105.1
C-H	C=NOC(=O)[CH]C=O + [H]	91.0
C-H	C=NOC(=O)C[C]=O + [H]	89.6
C-C	C=NO[C]=O + [CH2]C=O	82.2
C-C	[CH2]C(=O)ON=C + [CH]=O	77.8
C-O	C=N[O] + O=[C]CC=O	72.1
N-O	C=[N] + [O]C(=O)CC=O	51.1

O=S(=O)(CBr)NCO:

bond	radicals formed	enthalpy of homolysis (kcal/mol)
O-H	[O]CNS(=O)(=O)CBr + [H]	106.6
N-H	O=S(=O)(CBr)[N]CO + [H]	105.6
C-H	O=S(=O)([CH]Br)NCO + [H]	98.5
C-H	O=S(=O)(CBr)N[CH]O + [H]	98.4
C-O	[CH2]NS(=O)(=O)CBr + [OH]	94.5
C-N	[NH]S(=O)(=O)CBr + [CH2]O	92.6
N-S	O=[S](=O)CBr + [NH]CO	77.9
C-S	O=[S](=O)NCO + [CH2]Br	71.1
C-Br	[CH2]S(=O)(=O)NCO + [Br]	67.7

[N-]=[N+]=CC1CCCO1:

bond	radicals formed	enthalpy of homolysis (kcal/mol)
C-H	[N-]=[N+]=CC1[CH]CCO1 + [H]	98.1
C-H	[N-]=[N+]=CC1C[CH]CO1 + [H]	97.9
C-H	[N-]=[N+]=[C]C1CCCO1 + [H]	96.2
C-H	[N-]=[N+]=CC1CC[CH]O1 + [H]	93.4
C-C	[CH]=[N+]=[N-] + [CH]1CCCO1	82.1
C-H	[N-]=[N+]=C[C]1CCCO1 + [H]	67.1

N#CC1CC(=O)N(O)C1:

bond	radicals formed	enthalpy of homolysis (kcal/mol)
C-C	[C]#N + O=C1C[CH]CN1O	116.2
C-H	N#CC1[CH]C(=O)N(O)C1 + [H]	97.0
C-H	N#CC1[CH]N(O)C(=O)C1 + [H]	94.4
C-H	N#C[C]1CC(=O)N(O)C1 + [H]	90.6
O-H	N#CC1CC(=O)N([O])C1 + [H]	81.0
N-O	N#CC1C[N]C(=O)C1 + [OH]	69.2

CCOc1cccnn1:

bond	radicals formed	enthalpy of homolysis (kcal/mol)
C-H	CCOc1[c]ccnn1 + [H]	112.7
C-H	CCOc1c[c]cnn1 + [H]	111.6
C-H	CCOc1cc[c]nn1 + [H]	109.4
C-O	CC[O] + [c]1cccnn1	105.5
C-H	[CH2]COc1cccnn1 + [H]	103.0
C-H	C[CH]Oc1cccnn1 + [H]	97.7
C-C	[CH3] + [CH2]Oc1cccnn1	90.2
C-O	[CH2]C + [O]c1cccnn1	79.0

CC(=O)C=C(O)CCl:

bond	radicals formed	enthalpy of homolysis (kcal/mol)
C-O	CC(=O)C=[C]CCl + [OH]	118.6
C-H	CC(=O)[C]=C(O)CCl + [H]	116.9
C-C	C[C]=O + [CH]=C(O)CCl	109.1
O-H	CC(=O)C=C([O])CCl + [H]	96.1
C-H	[CH2]C(=O)C=C(O)CCl + [H]	96.0
C-C	[CH3] + O=[C]C=C(O)CCl	89.7
C-H	CC(=O)C=C(O)[CH]Cl + [H]	87.2
C-Cl	[CH2]C(O)=CC(C)=O + [Cl]	70.7

CC(=O)CN1C=CCC1:

bond	radicals formed	enthalpy of homolysis (kcal/mol)
C-H	CC(=O)CN1C=[C]CC1 + [H]	117.1
C-H	CC(=O)CN1[C]=CCC1 + [H]	114.7
C-H	[CH2]C(=O)CN1C=CCC1 + [H]	95.5
C-H	CC(=O)CN1[CH]CC=C1 + [H]	89.3
C-C	[CH3] + O=[C]CN1C=CCC1	83.4
C-H	CC(=O)CN1C=C[CH]C1 + [H]	81.6
C-H	CC(=O)[CH]N1C=CCC1 + [H]	81.1
C-C	C[C]=O + [CH2]N1C=CCC1	73.3
C-N	[CH2]C(C)=O + C1=C[N]CC1	58.9

CC(CS)CC1CC1:

bond	radicals formed	enthalpy of homolysis (kcal/mol)
C-H	CC(CS)CC1[CH]C1 + [H]	108.6
C-H	CC(CS)C[C]1CC1 + [H]	106.0
C-H	[CH2]C(CS)CC1CC1 + [H]	101.5
C-C	[CH2]C(C)CS + [CH]1CC1	98.9
C-H	CC([CH]C1CC1)CS + [H]	97.3
C-H	C[C](CS)CC1CC1 + [H]	95.1
C-H	CC([CH]S)CC1CC1 + [H]	94.3
C-C	[CH3] + SC[CH]CC1CC1	87.5
S-H	CC(C[S])CC1CC1 + [H]	86.5
C-C	C[CH]CS + [CH2]C1CC1	84.3
C-C	C[CH]CC1CC1 + [CH2]S	82.5
C-S	[CH2]C(C)CC1CC1 + [SH]	75.6